Geometry (computed, gas phase, Å, at the energy minimum)

N[C@@H](c1ccc(Cl)cc1)[C@@H]1CC[C@@H]2C[C@H]3CC[C@H]3[C@@H]2S1, C17H22ClNS:

42
N[C@@H](c1ccc(Cl)cc1)[C@@H]1CC[C@@H]2C[C@H]3CC[C@H]3[C@@H]2S1
N 0.535 0.482 3.253
C 1.223 0.194 1.996
C 2.132 -0.996 2.191
C 1.670 -2.134 2.854
C 2.481 -3.252 2.998
C 3.769 -3.227 2.476
Cl 4.785 -4.619 2.651
C 4.255 -2.105 1.822
C 3.429 -0.994 1.686
C 0.173 -0.092 0.913
C 0.765 -0.551 -0.411
C -0.314 -0.935 -1.419
C -1.307 0.169 -1.764
C -0.760 1.346 -2.578
C -1.842 2.417 -2.466
C -3.115 2.155 -3.310
C -3.904 1.787 -2.030
C -2.651 2.081 -1.168
C -1.985 0.848 -0.566
S -0.786 1.435 0.663
H 1.202 0.763 3.960
H -0.125 1.239 3.129
H 1.839 1.031 1.638
H 0.672 -2.130 3.270
H 2.127 -4.134 3.510
H 5.262 -2.102 1.431
H 3.802 -0.115 1.175
H -0.505 -0.856 1.306
H 1.398 -1.424 -0.235
H 1.407 0.239 -0.808
H -0.867 -1.789 -1.015
H 0.160 -1.283 -2.339
H -2.113 -0.292 -2.347
H -0.560 1.066 -3.614
H 0.171 1.706 -2.139
H -1.447 3.427 -2.542
H -3.495 3.035 -3.823
H -3.011 1.350 -4.037
H -4.244 0.752 -1.982
H -4.749 2.436 -1.818
H -2.779 2.883 -0.444
H -2.699 0.189 -0.066

Rotational constants (GHz): 0.841, 0.114, 0.107

N[C@@H](c1ccc(Cl)cc1)[C@@H]1CC[C@H]2C[C@@H]3CC[C@@H]3[C@@H]2S1, C17H22ClNS:

42
N[C@@H](c1ccc(Cl)cc1)[C@@H]1CC[C@H]2C[C@@H]3CC[C@@H]3[C@@H]2S1
N -3.192 0.906 0.134
C -2.159 0.495 -0.815
C -2.085 1.517 -1.926
C -2.061 2.880 -1.626
C -1.960 3.829 -2.634
C -1.886 3.409 -3.956
Cl -1.769 4.590 -5.219
C -1.914 2.061 -4.282
C -2.015 1.123 -3.259
C -0.819 0.391 -0.073
C 0.365 0.112 -0.994
C 1.710 0.098 -0.265
C 1.756 -0.945 0.834
C 3.014 -0.994 1.704
C 2.587 -1.813 2.926
C 2.431 -3.332 2.670
C 0.890 -3.195 2.711
C 1.025 -1.682 3.013
C 0.668 -0.729 1.883
S -0.989 -0.910 1.199
H -3.226 0.270 0.921
H -4.099 0.897 -0.313
H -2.356 -0.484 -1.272
H -2.140 3.191 -0.594
H -1.943 4.884 -2.404
H -1.863 1.755 -5.316
H -2.038 0.069 -3.507
H -0.662 1.338 0.454
H 0.205 -0.846 -1.495
H 0.391 0.883 -1.767
H 2.510 -0.079 -0.987
H 1.893 1.085 0.173
H 1.593 -1.932 0.386
H 3.285 0.022 2.002
H 3.871 -1.430 1.189
H 3.147 -1.557 3.822
H 2.842 -3.957 3.460
H 2.841 -3.668 1.717
H 0.409 -3.761 3.505
H 0.382 -3.418 1.774
H 0.608 -1.370 3.968
H 0.753 0.298 2.258

Rotational constants (GHz): 0.811, 0.114, 0.106

N[C@@H](c1ccc(Cl)cc1)[C@H]1CC[C@@H]2C[C@@H]3CC[C@H]3[C@H]2S1, C17H22ClNS:

42
N[C@@H](c1ccc(Cl)cc1)[C@H]1CC[C@@H]2C[C@@H]3CC[C@H]3[C@H]2S1
N 2.329 0.563 -1.799
C 0.928 0.351 -2.150
C 0.786 -0.808 -3.110
C 1.728 -1.833 -3.173
C 1.555 -2.907 -4.040
C 0.429 -2.952 -4.849
Cl 0.209 -4.286 -5.933
C -0.522 -1.941 -4.810
C -0.333 -0.874 -3.940
C 0.098 0.107 -0.876
C 0.599 -1.080 -0.048
C -0.175 -1.353 1.250
C -0.160 -0.103 2.105
C -0.620 -0.097 3.592
C -0.597 1.420 3.755
C -1.241 2.584 4.554
C -1.317 3.325 3.172
C -1.399 1.900 2.568
C -0.946 1.034 1.389
S 0.039 1.698 0.037
H 2.399 1.302 -1.109
H 2.847 0.861 -2.615
H 0.480 1.228 -2.637
H 2.600 -1.784 -2.537
H 2.285 -3.701 -4.091
H -1.387 -1.988 -5.454
H -1.065 -0.077 -3.912
H -0.932 -0.086 -1.193
H 0.556 -1.964 -0.689
H 1.649 -0.914 0.194
H -1.204 -1.651 1.031
H 0.298 -2.190 1.768
H 0.881 0.235 2.140
H 0.072 -0.659 4.219
H -1.626 -0.503 3.716
H 0.439 1.738 3.595
H -2.241 2.345 4.914
H -0.657 3.041 5.349
H -2.148 4.004 2.996
H -0.373 3.819 2.949
H -2.431 1.591 2.763
H -1.831 0.609 0.909

Rotational constants (GHz): 0.865, 0.107, 0.104